## Conformers (calculated, isolated molecules, atoms numbered as in the SMILES, hydrogens last, ±0.004 eV)

### CC(C)(C)[C@@H]1[C@@H](C(C)(C)C)CC[C@@]2(CO)c3snnc3CC[C@@H]12

{"conformer": "1", "shape": "C1-C2-C5-C6 179°; C5-C6-C7-C8 -61°; C12-C13-C14-O15 177°; C13-C14-O15-H50 -66°", "energy_above_the_lowest_ev": 0.000}
{"conformer": "2", "shape": "C1-C2-C5-C6 177°; C5-C6-C7-C8 -71°; C12-C13-C14-O15 -58°; C13-C14-O15-H50 176°", "energy_above_the_lowest_ev": 0.032}
{"conformer": "3", "shape": "C1-C2-C5-C6 65°; C5-C6-C7-C8 61°; C12-C13-C14-O15 -60°; C13-C14-O15-H50 179°", "energy_above_the_lowest_ev": 0.063}
{"conformer": "4", "shape": "C1-C2-C5-C6 68°; C5-C6-C7-C8 -179°; C12-C13-C14-O15 -178°; C13-C14-O15-H50 -170°", "energy_above_the_lowest_ev": 0.064}

### CC(C)(C)[C@@H]1[C@@H](C(C)(C)C)CC[C@]2(CO)c3snnc3CC[C@@H]12

{"conformer": "1", "shape": "C1-C2-C5-C6 62°; C5-C6-C7-C8 67°; C12-C13-C14-O15 -46°; C13-C14-O15-H50 -162°", "energy_above_the_lowest_ev": 0.000}
{"conformer": "2", "shape": "C1-C2-C5-C6 -176°; C5-C6-C7-C8 66°; C12-C13-C14-O15 -51°; C13-C14-O15-H50 73°", "energy_above_the_lowest_ev": 0.039}
{"conformer": "3", "shape": "C1-C2-C5-C6 -58°; C5-C6-C7-C8 66°; C12-C13-C14-O15 -157°; C13-C14-O15-H50 -180°", "energy_above_the_lowest_ev": 0.092}
{"conformer": "4", "shape": "C1-C2-C5-C6 -176°; C5-C6-C7-C8 -59°; C12-C13-C14-O15 71°; C13-C14-O15-H50 64°", "energy_above_the_lowest_ev": 0.272}

### Nc1ccc([C@@H]2CCC=C2C(F)F)cc1

{"conformer": "1", "shape": "H16-N1-C2-C3 -26°; C4-C5-C6-C7 -123°; C9-C10-C11-F12 125°", "energy_above_the_lowest_ev": 0.000}
{"conformer": "2", "shape": "H16-N1-C2-C3 28°; C4-C5-C6-C7 73°; C9-C10-C11-F12 123°", "energy_above_the_lowest_ev": 0.033}
{"conformer": "3", "shape": "H16-N1-C2-C3 28°; C4-C5-C6-C7 62°; C9-C10-C11-F12 124°", "energy_above_the_lowest_ev": 0.045}
{"conformer": "4", "shape": "H16-N1-C2-C3 -157°; C4-C5-C6-C7 72°; C9-C10-C11-F12 0°", "energy_above_the_lowest_ev": 0.070}